Bonds broken and formed, calculated (isolated molecules, 298.15 K, bond dissociation enthalpies in kJ/mol, machine-learned potential, ±2 kJ/mol)

NC(=O)c1ccccc1S + O → NC(=O)c1c(O)cccc1S + [H][H]: ΔH 49 kJ/mol
  broken: C-H in NC(=O)c1ccccc1S 461, O-H in O 496
  formed: C-O in NC(=O)c1c(O)cccc1S 473, H-H in [H][H] 435

NCc1ccccc1F + N → NF + NCc1ccccc1: ΔH 218 kJ/mol
  broken: F-C in NCc1ccccc1F 531, N-H in N 449
  formed: F-N in NF 292, C-H in NCc1ccccc1 470

Nc1ccccc1Cl + BrBr → Nc1c(Cl)cccc1Br + Br: ΔH -48 kJ/mol
  broken: C-H in Nc1ccccc1Cl 474, Br-Br in BrBr 192
  formed: C-Br in Nc1c(Cl)cccc1Br 349, H-Br in Br 365

Nc1ccccc1N + CCl → CN + Nc1ccccc1Cl: ΔH 24 kJ/mol
  broken: N-C in Nc1ccccc1N 439, C-Cl in CCl 350
  formed: N-C in CN 352, C-Cl in Nc1ccccc1Cl 413